## Computed geometry of C[C@@H]1[C@@H]2SCC[C@]2(N(C)C)[C@H](O)[C@@]1(C#Cc1csnn1)C(F)(F)F, C15H18F3N3OS2 (gas phase, Å, at the energy minimum)

Rotational constants (GHz): 0.281, 0.159, 0.128

42
C15H18F3N3OS2
H 0.5443 -0.4774 2.6196
C -0.3277 1.4726 2.6743
H -0.3105 -0.0139 -1.7371
H 0.2481 -2.2699 0.9951
H 3.5781 0.1162 -0.1202
H 2.0373 -2.6630 -1.9378
H 3.0476 -3.3735 -0.6704
H 2.1635 0.4104 1.3157
S 1.0621 2.0599 -0.0331
H 1.1561 -0.7177 -2.3822
S -3.6991 4.1310 -2.3517
H -1.7498 3.7439 -0.8956
C -1.8480 0.3192 0.3595
F -1.1631 -2.0906 2.9659
C -1.8870 -1.3416 2.1278
C 0.7645 -0.0770 -1.5911
C 0.1087 0.2336 1.9136
C -0.1503 -1.5172 0.3073
H 2.4241 1.3159 -1.8779
C 1.3588 1.3223 -1.6604
H 4.3281 -1.4647 -0.3404
N 2.2627 -1.5313 -0.1351
H 1.2915 -3.3676 -0.5007
C -3.1365 2.0554 -1.1206
F -2.6881 -2.1856 1.4521
C -2.5113 1.0665 -0.3156
C 2.1434 -2.7948 -0.8522
H 0.5440 1.9708 3.0982
C -1.0005 -0.5473 1.1713
C -2.6480 3.3257 -1.3178
F -2.6714 -0.5627 2.8682
N -4.7260 2.7951 -2.4899
H 3.4759 -0.7053 -1.6891
H -1.6097 -2.5687 -0.4202
H -0.8349 2.1736 2.0136
C 1.1881 0.4612 0.8390
C 1.0534 -0.6908 -0.2035
H -1.0022 1.2179 3.4888
O -0.8347 -2.1171 -0.7631
N -4.3043 1.8023 -1.7991
C 3.4648 -0.8539 -0.6000
H 0.8580 1.9385 -2.4051